Enthalpies of homolysis (calculated, gas phase, 298.15 K, some bonds left out, ±0.6 kcal/mol):

CC(=O)NC1CCCC2CC2(CCCc2ncco2)C1:

| bond | radicals formed | enthalpy of homolysis (kcal/mol) |
| --- | --- | --- |
| C-H | CC(=O)NC1CCCC2CC2(CCCc2nc[c]o2)C1 + [H] (hydrogen atom) | 120.8 |
| C-H | CC(=O)NC1CCCC2CC2(CCCc2n[c]co2)C1 + [H] (hydrogen atom) | 117.2 |
| C-C | [CH2]CCC12CC(NC(C)=O)CCCC1C2 + [c]1ncco1 | 113.1 |
| C-H | CC(=O)NC1CCCC2[CH]C2(CCCc2ncco2)C1 + [H] (hydrogen atom) | 108.7 |
| N-H | CC(=O)[N]C1CCCC2CC2(CCCc2ncco2)C1 + [H] (hydrogen atom) | 107.1 |
| C-H | CC(=O)NC1CCC[C]2CC2(CCCc2ncco2)C1 + [H] (hydrogen atom) | 105.2 |
| C-H | CC(=O)NC1CCCC2CC2(C[CH]Cc2ncco2)C1 + [H] (hydrogen atom) | 99.3 |
| C-H | CC(=O)NC1C[CH]CC2CC2(CCCc2ncco2)C1 + [H] (hydrogen atom) | 98.3 |
| C-H | CC(=O)NC1[CH]C2(CCCc3ncco3)CC2CCC1 + [H] (hydrogen atom) | 97.3 |
| C-H | CC(=O)NC1CC[CH]C2CC2(CCCc2ncco2)C1 + [H] (hydrogen atom) | 97.1 |
| C-N | C[C]=O (acetyl radical) + [NH]C1CCCC2CC2(CCCc2ncco2)C1 | 96.9 |
| C-H | [CH2]C(=O)NC1CCCC2CC2(CCCc2ncco2)C1 + [H] (hydrogen atom) | 96.8 |
| C-C | CC(=O)NC1CCCC2C[C]2C1 + [CH2]CCc1ncco1 | 96.5 |
| C-H | CC(=O)NC1CCCC2CC2([CH]CCc2ncco2)C1 + [H] (hydrogen atom) | 96.0 |
| C-N | CC([NH])=O + [CH]1CCCC2CC2(CCCc2ncco2)C1 | 95.4 |
| C-H | CC(=O)N[C]1CCCC2CC2(CCCc2ncco2)C1 + [H] (hydrogen atom) | 94.5 |
| C-C | [CH3] (methyl radical) + O=[C]NC1CCCC2CC2(CCCc2ncco2)C1 | 87.9 |
| C-C | [CH2]C12CC(NC(C)=O)CCCC1C2 + [CH2]Cc1ncco1 | 87.1 |
| C-H | CC(=O)NC1CCCC2CC2(CC[CH]c2ncco2)C1 + [H] (hydrogen atom) | 86.4 |
| C-C | [CH2]CC12CC(NC(C)=O)CCCC1C2 + [CH2]c1ncco1 | 77.5 |

CC(=O)NC1CCCCCC1NC(=O)NC1CCCCC1:

| bond | radicals formed | enthalpy of homolysis (kcal/mol) |
| --- | --- | --- |
| N-H | CC(=O)[N]C1CCCCCC1NC(=O)NC1CCCCC1 + [H] (hydrogen atom) | 109.8 |
| N-H | CC(=O)NC1CCCCCC1[N]C(=O)NC1CCCCC1 + [H] (hydrogen atom) | 103.2 |
| N-H | CC(=O)NC1CCCCCC1NC(=O)[N]C1CCCCC1 + [H] (hydrogen atom) | 102.7 |
| C-N | C[C]=O (acetyl radical) + [NH]C1CCCCCC1NC(=O)NC1CCCCC1 | 101.1 |
| C-H | [CH2]C(=O)NC1CCCCCC1NC(=O)NC1CCCCC1 + [H] (hydrogen atom) | 99.1 |
| C-H | CC(=O)NC1CCCCCC1NC(=O)NC1CC[CH]CC1 + [H] (hydrogen atom) | 99.0 |
| C-H | CC(=O)NC1CCCC[CH]C1NC(=O)NC1CCCCC1 + [H] (hydrogen atom) | 98.9 |
| C-H | CC(=O)NC1CCCCCC1NC(=O)NC1[CH]CCCC1 + [H] (hydrogen atom) | 98.7 |
| C-H | CC(=O)NC1CCCCCC1NC(=O)NC1C[CH]CCC1 + [H] (hydrogen atom) | 98.0 |
| C-N | CC([NH])=O + O=C(NC1[CH]CCCCC1)NC1CCCCC1 | 96.9 |
| C-H | CC(=O)NC1CCCCC[C]1NC(=O)NC1CCCCC1 + [H] (hydrogen atom) | 96.4 |
| C-N | CC(=O)NC1CCCCCC1[NH] + O=[C]NC1CCCCC1 | 95.9 |
| C-H | CC(=O)NC1CC[CH]CCC1NC(=O)NC1CCCCC1 + [H] (hydrogen atom) | 95.8 |
| C-H | CC(=O)NC1C[CH]CCCC1NC(=O)NC1CCCCC1 + [H] (hydrogen atom) | 95.7 |
| C-H | CC(=O)NC1[CH]CCCCC1NC(=O)NC1CCCCC1 + [H] (hydrogen atom) | 95.6 |
| C-H | CC(=O)NC1CCC[CH]CC1NC(=O)NC1CCCCC1 + [H] (hydrogen atom) | 95.1 |
| C-N | CC(=O)NC1CCCCCC1N[C]=O + [NH]C1CCCCC1 | 94.9 |
| C-H | CC(=O)N[C]1CCCCCC1NC(=O)NC1CCCCC1 + [H] (hydrogen atom) | 94.4 |
| C-H | CC(=O)NC1CCCCCC1NC(=O)N[C]1CCCCC1 + [H] (hydrogen atom) | 94.4 |
| C-N | CC(=O)NC1CCCCCC1NC([NH])=O + [CH]1CCCCC1 | 91.5 |
| C-N | CC(=O)NC1[CH]CCCCC1 + [NH]C(=O)NC1CCCCC1 | 90.8 |
| C-C | [CH3] (methyl radical) + O=[C]NC1CCCCCC1NC(=O)NC1CCCCC1 | 89.6 |

CC(=O)NC1CCCCCCC1:

| bond | radicals formed | enthalpy of homolysis (kcal/mol) |
| --- | --- | --- |
| N-H | CC(=O)[N]C1CCCCCCC1 + [H] (hydrogen atom) | 106.1 |
| C-H | [CH2]C(=O)NC1CCCCCCC1 + [H] (hydrogen atom) | 97.6 |
| C-N | C[C]=O (acetyl radical) + [NH]C1CCCCCCC1 | 95.2 |
| C-H | CC(=O)NC1CCC[CH]CCC1 + [H] (hydrogen atom) | 94.6 |
| C-H | CC(=O)NC1CC[CH]CCCC1 + [H] (hydrogen atom) | 94.4 |
| C-H | CC(=O)NC1[CH]CCCCCC1 + [H] (hydrogen atom) | 94.0 |
| C-H | CC(=O)NC1C[CH]CCCCC1 + [H] (hydrogen atom) | 92.6 |
| C-N | CC([NH])=O + [CH]1CCCCCCC1 | 91.8 |
| C-H | CC(=O)N[C]1CCCCCCC1 + [H] (hydrogen atom) | 88.7 |
| C-C | [CH3] (methyl radical) + O=[C]NC1CCCCCCC1 | 86.6 |

CC(=O)NC1CCCCCNC1:

| bond | radicals formed | enthalpy of homolysis (kcal/mol) |
| --- | --- | --- |
| N-H | CC(=O)[N]C1CCCCCNC1 + [H] (hydrogen atom) | 107.6 |
| C-H | [CH2]C(=O)NC1CCCCCNC1 + [H] (hydrogen atom) | 98.4 |
| C-N | C[C]=O (acetyl radical) + [NH]C1CCCCCNC1 | 97.5 |
| C-H | CC(=O)NC1[CH]CCCCNC1 + [H] (hydrogen atom) | 96.6 |
| C-H | CC(=O)NC1CCC[CH]CNC1 + [H] (hydrogen atom) | 95.9 |
| C-H | CC(=O)N[C]1CCCCCNC1 + [H] (hydrogen atom) | 94.7 |
| C-H | CC(=O)NC1C[CH]CCCNC1 + [H] (hydrogen atom) | 94.5 |
| C-H | CC(=O)NC1CC[CH]CCNC1 + [H] (hydrogen atom) | 94.2 |
| C-N | CC([NH])=O + [CH]1CCCCCNC1 | 92.7 |
| C-H | CC(=O)NC1[CH]NCCCCC1 + [H] (hydrogen atom) | 92.7 |
| N-H | CC(=O)NC1CCCCC[N]C1 + [H] (hydrogen atom) | 91.4 |
| C-H | CC(=O)NC1CCCC[CH]NC1 + [H] (hydrogen atom) | 90.9 |
| C-C | [CH3] (methyl radical) + O=[C]NC1CCCCCNC1 | 87.3 |

CC(=O)NC1CCCCCSC1(C)C#Cc1c[nH]c(C(F)F)n1:

| bond | radicals formed | enthalpy of homolysis (kcal/mol) |
| --- | --- | --- |
| C-C | [C]#CC1(C)SCCCCCC1NC(C)=O + FC(F)c1n[c]c[nH]1 | 145.9 |
| C-H | CC(=O)NC1CCCCCSC1(C)C#Cc1[c][nH]c(C(F)F)n1 + [H] (hydrogen atom) | 122.3 |
| C-C | C[C]1SCCCCCC1NC(C)=O + [C]#Cc1c[nH]c(C(F)F)n1 | 112.7 |
| C-C | CC(=O)NC1CCCCCSC1(C)C#Cc1c[nH][c]n1 + F[CH]F | 110.7 |
| C-F | CC(=O)NC1CCCCCSC1(C)C#Cc1c[nH]c([CH]F)n1 + [F] (fluorine atom) | 108.0 |
| N-H | CC(=O)[N]C1CCCCCSC1(C)C#Cc1c[nH]c(C(F)F)n1 + [H] (hydrogen atom) | 106.9 |
| C-H | [CH2]C1(C#Cc2c[nH]c(C(F)F)n2)SCCCCCC1NC(C)=O + [H] (hydrogen atom) | 101.8 |
| C-N | C[C]=O (acetyl radical) + CC1(C#Cc2c[nH]c(C(F)F)n2)SCCCCCC1[NH] | 98.7 |
| C-H | [CH2]C(=O)NC1CCCCCSC1(C)C#Cc1c[nH]c(C(F)F)n1 + [H] (hydrogen atom) | 98.6 |
| C-H | CC(=O)NC1CCCCCSC1(C)C#Cc1c[nH]c([C](F)F)n1 + [H] (hydrogen atom) | 97.4 |
| C-H | CC(=O)NC1[CH]CCCCSC1(C)C#Cc1c[nH]c(C(F)F)n1 + [H] (hydrogen atom) | 95.9 |
| C-H | CC(=O)NC1CC[CH]CCSC1(C)C#Cc1c[nH]c(C(F)F)n1 + [H] (hydrogen atom) | 95.9 |
| C-H | CC(=O)NC1CCC[CH]CSC1(C)C#Cc1c[nH]c(C(F)F)n1 + [H] (hydrogen atom) | 94.3 |
| C-N | CC([NH])=O + CC1(C#Cc2c[nH]c(C(F)F)n2)[CH]CCCCCS1 | 93.9 |
| C-H | CC(=O)NC1C[CH]CCCSC1(C)C#Cc1c[nH]c(C(F)F)n1 + [H] (hydrogen atom) | 93.7 |
| N-H | CC(=O)NC1CCCCCSC1(C)C#CC1=C[N]C(C(F)F)=N1 + [H] (hydrogen atom) | 93.6 |
| C-H | CC(=O)NC1CCCC[CH]SC1(C)C#Cc1c[nH]c(C(F)F)n1 + [H] (hydrogen atom) | 92.9 |
| C-H | CC(=O)N[C]1CCCCCSC1(C)C#Cc1c[nH]c(C(F)F)n1 + [H] (hydrogen atom) | 91.4 |
| C-C | [CH3] (methyl radical) + CC1(C#Cc2c[nH]c(C(F)F)n2)SCCCCCC1N[C]=O | 89.0 |
| C-C | CC(=O)NC1CCCCCS[C]1C#Cc1c[nH]c(C(F)F)n1 + [CH3] (methyl radical) | 68.2 |

CC(=O)NC1CCCCNCC1:

| bond | radicals formed | enthalpy of homolysis (kcal/mol) |
| --- | --- | --- |
| N-H | CC(=O)[N]C1CCCCNCC1 + [H] (hydrogen atom) | 106.9 |
| C-H | [CH2]C(=O)NC1CCCCNCC1 + [H] (hydrogen atom) | 97.2 |
| C-N | C[C]=O (acetyl radical) + [NH]C1CCCCNCC1 | 96.5 |
| C-H | CC(=O)NC1CC[CH]CNCC1 + [H] (hydrogen atom) | 96.0 |
| C-H | CC(=O)NC1[CH]CCCNCC1 + [H] (hydrogen atom) | 95.9 |
| C-H | CC(=O)NC1C[CH]CCNCC1 + [H] (hydrogen atom) | 95.8 |
| C-N | CC([NH])=O + [CH]1CCCCNCC1 | 94.3 |
| C-H | CC(=O)NC1[CH]CNCCCC1 + [H] (hydrogen atom) | 94.0 |
| N-H | CC(=O)NC1CCCC[N]CC1 + [H] (hydrogen atom) | 92.5 |
| C-H | CC(=O)N[C]1CCCCNCC1 + [H] (hydrogen atom) | 92.5 |
| C-H | CC(=O)NC1CCC[CH]NCC1 + [H] (hydrogen atom) | 89.7 |
| C-H | CC(=O)NC1C[CH]NCCCC1 + [H] (hydrogen atom) | 89.4 |
| C-C | [CH3] (methyl radical) + O=[C]NC1CCCCNCC1 | 86.9 |

CC(=O)NC1CCCCOC1:

| bond | radicals formed | enthalpy of homolysis (kcal/mol) |
| --- | --- | --- |
| N-H | CC(=O)[N]C1CCCCOC1 + [H] (hydrogen atom) | 108.1 |
| C-H | CC(=O)NC1C[CH]CCOC1 + [H] (hydrogen atom) | 99.4 |
| C-H | [CH2]C(=O)NC1CCCCOC1 + [H] (hydrogen atom) | 98.4 |
| C-H | CC(=O)NC1CC[CH]COC1 + [H] (hydrogen atom) | 97.3 |
| C-N | C[C]=O (acetyl radical) + [NH]C1CCCCOC1 | 97.2 |
| C-H | CC(=O)NC1[CH]CCCOC1 + [H] (hydrogen atom) | 96.8 |
| C-H | CC(=O)NC1[CH]OCCCC1 + [H] (hydrogen atom) | 95.1 |
| C-N | CC([NH])=O + [CH]1CCCCOC1 | 93.6 |
| C-H | CC(=O)N[C]1CCCCOC1 + [H] (hydrogen atom) | 92.7 |
| C-H | CC(=O)NC1CCC[CH]OC1 + [H] (hydrogen atom) | 92.6 |
| C-C | [CH3] (methyl radical) + O=[C]NC1CCCCOC1 | 86.5 |

CC(=O)NC1CCCNC(C=NOC(F)F)C1:

| bond | radicals formed | enthalpy of homolysis (kcal/mol) |
| --- | --- | --- |
| C-F | CC(=O)NC1CCCNC(C=NO[CH]F)C1 + [F] (fluorine atom) | 124.7 |
| N-H | CC(=O)[N]C1CCCNC(C=NOC(F)F)C1 + [H] (hydrogen atom) | 109.5 |
| C-H | CC(=O)NC1CCCNC(C=NO[C](F)F)C1 + [H] (hydrogen atom) | 104.8 |
| C-H | CC(=O)NC1CCCNC([C]=NOC(F)F)C1 + [H] (hydrogen atom) | 104.6 |
| C-H | CC(=O)NC1[CH]CCNC(C=NOC(F)F)C1 + [H] (hydrogen atom) | 99.6 |
| C-N | C[C]=O (acetyl radical) + [NH]C1CCCNC(C=NOC(F)F)C1 | 98.6 |
| C-H | [CH2]C(=O)NC1CCCNC(C=NOC(F)F)C1 + [H] (hydrogen atom) | 98.5 |
| C-H | CC(=O)NC1[CH]C(C=NOC(F)F)NCCC1 + [H] (hydrogen atom) | 98.4 |
| C-H | CC(=O)NC1C[CH]CNC(C=NOC(F)F)C1 + [H] (hydrogen atom) | 98.4 |
| N-H | CC(=O)NC1CCC[N]C(C=NOC(F)F)C1 + [H] (hydrogen atom) | 96.3 |
| C-N | CC([NH])=O + FC(F)ON=CC1C[CH]CCCN1 | 95.4 |
| C-H | CC(=O)N[C]1CCCNC(C=NOC(F)F)C1 + [H] (hydrogen atom) | 93.8 |
| C-H | CC(=O)NC1CC[CH]NC(C=NOC(F)F)C1 + [H] (hydrogen atom) | 92.0 |
| C-C | CC(=O)NC1C[CH]NCCC1 + [CH]=NOC(F)F | 88.9 |
| C-C | [CH3] (methyl radical) + O=[C]NC1CCCNC(C=NOC(F)F)C1 | 88.1 |
| C-O | CC(=O)NC1CCCNC(C=N[O])C1 + F[CH]F | 79.0 |
| C-H | CC(=O)NC1CCCN[C](C=NOC(F)F)C1 + [H] (hydrogen atom) | 70.2 |
| N-O | CC(=O)NC1CCCNC(C=[N])C1 + [O]C(F)F | 58.2 |